# Bond dissociation enthalpy by substituent (calculated, isolated molecules, 298.15 K, ±0.5 kcal/mol)

substituent,molecule,product,bond dissociation enthalpy (kcal/mol)
vinyl,C=Cc1ccc(O)s1,C=Cc1[c]cc(O)s1 + [H],115.3
methyl,Cc1ccc(O)s1,Cc1[c]cc(O)s1 + [H],114.9
phenyl,Oc1ccc(-c2ccccc2)s1,Oc1c[c]c(-c2ccccc2)s1 + [H],114.7
bromo,Oc1ccc(Br)s1,Oc1c[c]c(Br)s1 + [H],116.5
H,Oc1cccs1,Oc1c[c]cs1 + [H],115.1
acetyl,CC(=O)c1ccc(O)s1,CC(=O)c1[c]cc(O)s1 + [H],114.9
aminomethyl,NCc1ccc(O)s1,NCc1[c]cc(O)s1 + [H],114.9
trimethylsilyl,C[Si](C)(C)c1ccc(O)s1,C[Si](C)(C)c1[c]cc(O)s1 + [H],113.6
chloro,Oc1ccc(Cl)s1,Oc1c[c]c(Cl)s1 + [H],116.8
formyl,O=Cc1ccc(O)s1,O=Cc1[c]cc(O)s1 + [H],115.7
isopropyl,CC(C)c1ccc(O)s1,CC(C)c1[c]cc(O)s1 + [H],114.9
2-hydroxyethyl,OCCc1ccc(O)s1,OCCc1[c]cc(O)s1 + [H],115.1